## Computed conformers (gas phase, atoms numbered as in the SMILES, hydrogens last, machine-learned potential, ±0.1 kcal/mol)

### CC(=O)Cc1cccc([C@H]2CO2)c1

conformer,shape,relative energy (kcal/mol)
1,C1-C2-C4-C5 76°; C2-C4-C5-C6 -119°; C8-C9-C10-C11 -48°,0.00
2,C1-C2-C4-C5 -78°; C2-C4-C5-C6 108°; C8-C9-C10-C11 -48°,0.01
3,C1-C2-C4-C5 -71°; C2-C4-C5-C6 -75°; C8-C9-C10-C11 129°,0.12
4,C1-C2-C4-C5 68°; C2-C4-C5-C6 65°; C8-C9-C10-C11 -48°,0.29
5,C1-C2-C4-C5 -63°; C2-C4-C5-C6 110°; C8-C9-C10-C11 131°,0.43

### CC(=O)Nc1c(C(F)(F)F)ccc2[nH]nc(NN)c12

conformer,shape,relative energy (kcal/mol)
1,C1-C2-N4-C5 168°; C2-N4-C5-C6 -123°; C5-C6-C7-F8 -59°; N15-C16-N17-N18 7°; C16-N17-N18-H28 31°; hydrogen bond N17-H···O3 1.97 Å,0.00
2,C1-C2-N4-C5 169°; C2-N4-C5-C6 59°; C5-C6-C7-F8 -107°; N15-C16-N17-N18 125°; C16-N17-N18-H28 168°,3.85
3,C1-C2-N4-C5 13°; C2-N4-C5-C6 -69°; C5-C6-C7-F8 -12°; N15-C16-N17-N18 -126°; C16-N17-N18-H28 84°,4.89
4,C1-C2-N4-C5 173°; C2-N4-C5-C6 60°; C5-C6-C7-F8 19°; N15-C16-N17-N18 -6°; C16-N17-N18-H28 -26°,5.13

### Oc1ccc(C2CC2)o1

conformer,shape,relative energy (kcal/mol)
1,H10-O1-C2-C3 179°; C4-C5-C6-C7 -24°,0.00
2,H10-O1-C2-C3 -2°; C4-C5-C6-C7 -23°,0.83
3,H10-O1-C2-C3 -179°; C4-C5-C6-C7 34°,1.55
4,H10-O1-C2-C3 -2°; C4-C5-C6-C7 -35°,2.24

### C=C(C)[P@H]CC

conformer,shape,relative energy (kcal/mol)
1,C1-C2-P4-C5 -129°; C2-P4-C5-C6 69°,0.00
2,C1-C2-P4-C5 116°; C2-P4-C5-C6 -52°,0.02
3,C1-C2-P4-C5 112°; C2-P4-C5-C6 -169°,0.85
4,C1-C2-P4-C5 117°; C2-P4-C5-C6 94°,1.62

### COC(=O)C[C@H](Cc1ccccc1)C(=O)O

conformer,shape,relative energy (kcal/mol)
1,C1-O2-C3-O4 -1°; O2-C3-C5-C6 -168°; C3-C5-C6-C7 -177°; C5-C6-C7-C8 63°; C6-C7-C8-C9 -106°,0.00
2,C1-O2-C3-O4 -1°; O2-C3-C5-C6 -162°; C3-C5-C6-C7 -170°; C5-C6-C7-C8 -60°; C6-C7-C8-C9 -84°,0.61
3,C1-O2-C3-O4 -1°; O2-C3-C5-C6 165°; C3-C5-C6-C7 -66°; C5-C6-C7-C8 -57°; C6-C7-C8-C9 -84°,0.63
4,C1-O2-C3-O4 -1°; O2-C3-C5-C6 167°; C3-C5-C6-C7 -71°; C5-C6-C7-C8 169°; C6-C7-C8-C9 99°,0.77
5,C1-O2-C3-O4 0°; O2-C3-C5-C6 167°; C3-C5-C6-C7 65°; C5-C6-C7-C8 50°; C6-C7-C8-C9 73°,0.79

### Cc1ccc(B(O)O)[nH]1

conformer,shape,relative energy (kcal/mol)
1,C4-C5-B6-O7 180°; C5-B6-O7-H15 -180°; C5-B6-O8-H16 0°,0.00
2,C4-C5-B6-O7 180°; C5-B6-O7-H15 180°; C5-B6-O8-H16 180°,3.43
3,C4-C5-B6-O7 -179°; C5-B6-O7-H15 1°; C5-B6-O8-H16 -180°,3.98